Conformers of O=C(O)[C@@H]1O[C@@H]1c1ccc([N+](=O)[O-])cc1, computed (gas phase, atoms numbered as in the SMILES, hydrogens last, ±0.004 eV):

{"conformer": "1", "shape": "O1-C2-O3-H16 -1°; O1-C2-C4-O5 -176°; O5-C6-C7-C8 -177°; C9-C10-N11-O12 0°", "energy_above_the_lowest_ev": 0.000}
{"conformer": "2", "shape": "O1-C2-O3-H16 179°; O1-C2-C4-O5 180°; O5-C6-C7-C8 38°; C9-C10-N11-O12 179°; hydrogen bond O3-H···O5 2.07 Å", "energy_above_the_lowest_ev": 0.028}
{"conformer": "3", "shape": "O1-C2-O3-H16 179°; O1-C2-C4-O5 -1°; O5-C6-C7-C8 -8°; C9-C10-N11-O12 -1°", "energy_above_the_lowest_ev": 0.215}